Calculated conformers (gas phase, atoms numbered as in the SMILES, hydrogens last, machine-learned potential, ±0.1 kcal/mol)

Br[C@@]12CCCC[C@@H]1[C@H]1CCC[C@@H]1S2:

conformer: shape, energy above the lowest (kcal/mol)
- 1: Br1 on C2 axial; S13 on C2 equatorial; C8 on C7 axial, 0.00
- 2: differs in other angles, 2.20
- 3: differs in other angles, 2.44

Br[C@@]12CCCC[C@@H]1[C@H]1CCC[C@H]1S2:

- 1: Br1 on C2 equatorial; S13 on C2 axial; C8 on C7 equatorial, 0.00
- 2: differs in other angles, 5.33
- 3: differs in other angles, 5.33
- 4: differs in other angles, 6.32

Br[C@@]12CNCCC[C@@H]1CCS2:

- 1: differs in other angles, 0.00
- 2: differs in other angles, 0.65
- 3: differs in other angles, 1.50
- 4: differs in other angles, 1.92
- 5: differs in other angles, 3.55

Br[C@@H]1C[C@H](/N=N/[C@H]2CCNCN2)CCc2nc[nH]c21:

- 1: C3-C4-N5-N6 126°; N5-N6-C7-C8 -100°; N6 on C7 equatorial, 0.00
- 2: C3-C4-N5-N6 124°; N5-N6-C7-C8 107°; N6 on C7 equatorial, 0.37
- 3: C3-C4-N5-N6 104°; N5-N6-C7-C8 113°; N6 on C7 axial, 0.41
- 4: C3-C4-N5-N6 111°; N5-N6-C7-C8 120°; N6 on C7 axial, 0.47
- 5: C3-C4-N5-N6 -22°; N5-N6-C7-C8 97°; N6 on C7 equatorial, 1.05